Computed bond strengths of NCOC(=O)C(O)O (isolated molecules, 298.15 K, some bonds left out, ±1.9 kJ/mol)

bond: radicals formed | bond dissociation enthalpy (kJ/mol)
O-H: NCOC(=O)C([O])O + hydrogen atom, [H] | 445
N-H: [NH]COC(=O)C(O)O + hydrogen atom, [H] | 435
C-O: NC[O] + O=[C]C(O)O | 423
C-H: N[CH]OC(=O)C(O)O + hydrogen atom, [H] | 408
C-N: amino radical, [NH2] + [CH2]OC(=O)C(O)O | 383
C-C: NCO[C]=O + O[CH]O | 374
C-O: NCOC(=O)[CH]O + hydroxyl radical, [OH] | 355
C-H: NCOC(=O)[C](O)O + hydrogen atom, [H] | 353